# Geometry (calculated, gas phase, Å, at the energy minimum)

18
C5H8F3NO
F 2.43 2.43 0.32
H -1.46 0.53 -3.02
H -0.10 -0.24 1.89
H -1.21 -2.46 1.90
F 0.71 2.02 1.56
H -2.16 -1.32 0.94
N -0.79 -0.16 -1.19
F 2.34 0.62 1.48
H 0.90 -1.42 1.09
C 0.00 -0.04 -0.22
H -0.58 1.75 -2.07
C -1.22 -1.85 1.00
H -1.17 -2.51 0.13
O 1.06 0.90 -0.34
C -0.05 -0.89 1.01
C 1.62 1.47 0.74
H 0.30 0.46 -2.87
C -0.62 0.70 -2.35
SMILES: CC/C(=N/C)OC(F)(F)F

25
C11H12N2
H -2.86 -0.70 0.34
C 0.44 0.88 -1.18
H -2.34 -2.65 1.49
C 1.71 -0.81 -0.02
H 3.80 -0.90 -0.49
N 4.96 1.40 -2.83
C -2.29 1.31 0.87
H 1.56 2.11 -2.55
H -0.48 1.39 -1.39
C 1.59 1.29 -1.84
H -2.35 -1.19 2.49
H -2.11 0.18 -0.96
C 2.80 0.65 -1.59
H -1.49 2.03 0.67
C -0.74 -0.63 0.46
H -2.30 1.13 1.95
N -0.57 -1.52 1.36
C 3.99 1.07 -2.28
H 1.73 -1.62 0.69
C 0.48 -0.17 -0.26
C -2.06 0.00 0.11
C 2.86 -0.41 -0.68
H -3.23 1.76 0.59
H -1.37 -2.59 2.95
C -1.72 -2.00 2.11
SMILES: CC/C(=N\C)c1ccc(C#N)cc1

21
C8H11NS
H 0.30 2.14 1.42
H -0.32 -1.71 -1.81
H 0.95 -1.87 -3.02
S 0.17 -1.73 1.35
H -0.13 3.11 0.00
C -0.13 -0.22 0.58
C 0.87 0.35 -0.36
C 0.68 2.56 0.48
H -1.64 -2.52 2.78
C -1.36 -1.72 2.12
H -3.07 -0.40 2.17
C -2.08 -0.60 1.80
C -1.37 0.25 0.91
N 1.21 1.58 -0.44
C 1.49 -0.62 -1.33
H 0.03 -0.37 -2.91
H 2.29 -0.08 -1.85
H 1.95 -1.44 -0.78
C 0.48 -1.18 -2.33
H 1.46 3.28 0.70
H -1.77 1.17 0.52
SMILES: CC/C(=N/C)c1cccs1

21
C8H11NS
H 0.65 1.75 -2.47
H 1.79 2.53 -1.37
C -1.95 -0.19 2.98
H 1.95 0.20 -1.37
C 0.38 -1.19 -1.88
C 0.73 2.38 -1.58
H 1.66 -1.02 -0.15
C -0.41 -1.19 1.59
C 0.27 0.60 -0.12
C -0.46 0.06 1.04
H -1.37 -2.25 3.27
H -0.41 -1.76 -1.38
H 0.22 -1.99 1.21
C -1.27 -1.34 2.70
H -2.67 -0.02 3.77
H -0.10 -0.55 -2.62
S -1.56 1.07 1.89
H 0.30 3.35 -1.81
N 0.05 1.82 -0.43
H 1.03 -1.89 -2.40
C 1.17 -0.36 -0.87
SMILES: CC/C(=N\C)c1cccs1

17
C5H11N
C 2.21 0.07 -0.55
H -2.04 0.37 2.62
H -0.58 1.28 2.18
H -0.46 -0.43 2.53
H -1.87 -0.94 0.50
C -0.10 -0.06 -0.23
H -1.35 -0.55 -1.92
C -0.30 -0.37 -1.69
H 0.27 -1.26 -1.98
H 0.05 0.45 -2.32
H -2.01 0.76 0.16
C -1.34 0.02 0.61
H 3.09 0.30 0.04
H 2.33 -0.93 -0.97
H 2.16 0.78 -1.37
N 1.04 0.15 0.31
C -1.10 0.33 2.07
SMILES: CC/C(C)=N/C

17
C5H11N
H -1.01 1.50 -1.44
H 1.40 0.83 0.34
C -0.40 -0.34 0.52
C 0.32 0.94 0.18
H -2.39 0.43 0.30
H -2.28 -1.16 1.09
H 0.40 0.60 -1.96
H -0.02 1.73 0.85
H 2.16 -1.38 0.75
C 0.05 1.36 -1.27
N 0.08 -1.51 0.42
C -1.81 -0.19 0.99
H 1.68 -1.07 -0.92
H -1.83 0.32 1.96
C 1.46 -1.67 -0.04
H 0.56 2.30 -1.50
H 1.63 -2.71 -0.27
SMILES: CC/C(C)=N\C